Computed effects of one substituent (gas phase, 298.15 K, ±0.5 kcal/mol):

Bond dissociation enthalpy:

substituent,molecule,product,bond dissociation enthalpy (kcal/mol)
mercapto,O=C1CC(S)CN1Br,O=C1[CH]C(S)CN1Br + [H],94.6
hydroxymethyl,O=C1CC(CO)CN1Br,O=C1[CH]C(CO)CN1Br + [H],95.7
carbamoyl,NC(=O)C1CC(=O)N(Br)C1,NC(=O)C1[CH]C(=O)N(Br)C1 + [H],96.3
fluoro,O=C1CC(F)CN1Br,O=C1[CH]C(F)CN1Br + [H],97.9
cyano,N#CC1CC(=O)N(Br)C1,N#CC1[CH]C(=O)N(Br)C1 + [H],98.1

Deprotonation enthalpy:

substituent,molecule,product,deprotonation enthalpy (kcal/mol)
acetyl,CC(=O)CC#CCS(C)(=O)=O,CC(=O)CC#C[CH-]S(C)(=O)=O,345.3
methoxy,COCC#CCS(C)(=O)=O,COCC#C[CH-]S(C)(=O)=O,347.3
mercapto,CS(=O)(=O)CC#CCS,CS(=O)(=O)[CH-]C#CCS,348.6
aminomethyl,CS(=O)(=O)CC#CCCN,CS(=O)(=O)[CH-]C#CCCN,351.1
H,CC#CCS(C)(=O)=O,CC#C[CH-]S(C)(=O)=O,354.2

Proton affinity:

substituent,molecule,product,proton affinity (kcal/mol)
trifluoromethyl,O=C1CC(F)CCN1C(F)(F)F,[OH+]=C1CC(F)CCN1C(F)(F)F,202.6
hydroxy,O=C1CC(F)CCN1O,ON1CCC(F)CC1=[OH+],210.1
acetoxy,CC(=O)ON1CCC(F)CC1=O,CC(=O)ON1CCC(F)CC1=[OH+],213.3
amino,NN1CCC(F)CC1=O,NN1CCC(F)CC1=[OH+],218.9
cyclopropyl,O=C1CC(F)CCN1C1CC1,[OH+]=C1CC(F)CCN1C1CC1,220.9